Bonds broken and formed (calculated, isolated molecules, 298.15 K, bond dissociation enthalpies in kJ/mol, ±1.8 kJ/mol)

C=C=CCS + chlorine (ClCl) → hydrogen chloride (Cl) + SCC=C=CCl
Broken: H-C in C=C=CCS 374.8, Cl-Cl in chlorine (ClCl) 242.0
Formed: H-Cl in hydrogen chloride (Cl) 431.1, C-Cl in SCC=C=CCl 290.8
ΔH = 616.8 - 721.9 = -105.1 kJ/mol